Conformers of N#C[C@H]1C[C@H](C(F)F)[C@H](OC(F)(F)F)[C@@H](F)[C@H]1C(N)=O (computed, gas phase, atoms numbered as in the SMILES, hydrogens last, ±0.4 kJ/mol)

conformer: shape | relative energy (kJ/mol)
1: C4-C5-C6-F7 59°; C5-C9-O10-C11 136°; C9-O10-C11-F12 -64°; C15-C17-C18-N19 21°; C17-C18-N19-H29 172°; C2 on C3 axial; C6 on C5 equatorial; O10 on C9 axial; F16 on C15 axial; C18 on C17 equatorial | 0.00
2: C4-C5-C6-F7 -62°; C5-C9-O10-C11 105°; C9-O10-C11-F12 -178°; C15-C17-C18-N19 -128°; C17-C18-N19-H29 -173°; C2 on C3 equatorial; C6 on C5 axial; O10 on C9 equatorial; F16 on C15 equatorial; C18 on C17 axial | 2.37
3: C4-C5-C6-F7 -177°; C5-C9-O10-C11 135°; C9-O10-C11-F12 -62°; C15-C17-C18-N19 20°; C17-C18-N19-H29 172°; C2 on C3 axial; C6 on C5 equatorial; O10 on C9 axial; F16 on C15 axial; C18 on C17 equatorial | 5.26
4: C4-C5-C6-F7 55°; C5-C9-O10-C11 150°; C9-O10-C11-F12 -32°; C15-C17-C18-N19 -126°; C17-C18-N19-H29 -7°; C2 on C3 equatorial; C6 on C5 axial; O10 on C9 equatorial; F16 on C15 equatorial; C18 on C17 axial | 10.82
5: C4-C5-C6-F7 164°; C5-C9-O10-C11 99°; C9-O10-C11-F12 -57°; C15-C17-C18-N19 -124°; C17-C18-N19-H29 -5°; C2 on C3 equatorial; C6 on C5 axial; O10 on C9 equatorial; F16 on C15 equatorial; C18 on C17 axial | 14.94